Bonds broken and formed, computed (isolated molecules, 298.15 K, bond dissociation enthalpies in kJ/mol, from a machine-learned potential, ±1.8 kJ/mol)

CCSCO + methane (C) -> methanol (CO) + CCSC; broken O-C in CCSCO 368.1, C-H in methane (C) 438.0; formed O-C in methanol (CO) 384.1, C-H in CCSC 390.1; ΔH 806.1 - 774.2 = 31.9 kJ/mol

CCSCOC + methane (C) -> CCSCC + methanol (CO); broken C-O in CCSCOC 330.6, C-H in methane (C) 438.0; formed C-C in CCSCC 341.8, O-H in methanol (CO) 438.1; ΔH 768.6 - 779.9 = -11.3 kJ/mol